Conformers (computed, gas phase, atoms numbered as in the SMILES, hydrogens last, machine-learned potential, ±0.1 kcal/mol)

CC(C)[C@H]1C[C@H](Br)N1:

{"conformer": "1", "shape": "C1-C2-C4-C5 -168°", "relative_energy_kcal_per_mol": 0.00}
{"conformer": "2", "shape": "C1-C2-C4-C5 71°", "relative_energy_kcal_per_mol": 1.14}
{"conformer": "3", "shape": "C1-C2-C4-C5 -47°", "relative_energy_kcal_per_mol": 1.20}
{"conformer": "4", "shape": "C1-C2-C4-C5 75°", "relative_energy_kcal_per_mol": 4.04}

CC(C)[C@H]1C[C@@H](Br)N1:

{"conformer": "1", "shape": "C1-C2-C4-C5 -164°", "relative_energy_kcal_per_mol": 0.00}
{"conformer": "2", "shape": "C1-C2-C4-C5 -167°", "relative_energy_kcal_per_mol": 0.16}
{"conformer": "3", "shape": "C1-C2-C4-C5 73°", "relative_energy_kcal_per_mol": 1.07}
{"conformer": "4", "shape": "C1-C2-C4-C5 72°", "relative_energy_kcal_per_mol": 2.48}

CCNc1cccc(F)c1:

{"conformer": "1", "shape": "C1-C2-N3-C4 -173°; C2-N3-C4-C5 164°", "relative_energy_kcal_per_mol": 0.00}
{"conformer": "2", "shape": "C1-C2-N3-C4 -66°; C2-N3-C4-C5 160°", "relative_energy_kcal_per_mol": 0.50}
{"conformer": "3", "shape": "C1-C2-N3-C4 88°; C2-N3-C4-C5 -15°", "relative_energy_kcal_per_mol": 1.10}

CP(C)[C@H](Nc1ccc([N+](=O)[O-])cc1)C(=O)O:

{"conformer": "1", "shape": "C1-P2-C4-N5 -46°; P2-C4-N5-C6 109°; C4-N5-C6-C7 -21°; C8-C9-N10-O11 179°; P2-C4-C15-O16 110°", "relative_energy_kcal_per_mol": 0.00}
{"conformer": "2", "shape": "C1-P2-C4-N5 90°; P2-C4-N5-C6 153°; C4-N5-C6-C7 23°; C8-C9-N10-O11 -180°; P2-C4-C15-O16 -78°", "relative_energy_kcal_per_mol": 0.09}
{"conformer": "3", "shape": "C1-P2-C4-N5 178°; P2-C4-N5-C6 176°; C4-N5-C6-C7 -16°; C8-C9-N10-O11 179°; P2-C4-C15-O16 -94°", "relative_energy_kcal_per_mol": 0.40}
{"conformer": "4", "shape": "C1-P2-C4-N5 -176°; P2-C4-N5-C6 85°; C4-N5-C6-C7 167°; C8-C9-N10-O11 -1°; P2-C4-C15-O16 -76°", "relative_energy_kcal_per_mol": 1.39}
{"conformer": "5", "shape": "C1-P2-C4-N5 -83°; P2-C4-N5-C6 149°; C4-N5-C6-C7 -157°; C8-C9-N10-O11 -1°; P2-C4-C15-O16 -82°", "relative_energy_kcal_per_mol": 2.03}

CC(=O)O[C@H]1C[C@H](Cc2ccccc2)OC1=O:

{"conformer": "1", "shape": "C1-C2-O4-C5 -174°; C2-O4-C5-C6 -68°; C6-C7-C8-C9 -52°; C7-C8-C9-C10 99°", "relative_energy_kcal_per_mol": 0.00}
{"conformer": "2", "shape": "C1-C2-O4-C5 -176°; C2-O4-C5-C6 -69°; C6-C7-C8-C9 -52°; C7-C8-C9-C10 -78°", "relative_energy_kcal_per_mol": 0.01}
{"conformer": "3", "shape": "C1-C2-O4-C5 174°; C2-O4-C5-C6 146°; C6-C7-C8-C9 -52°; C7-C8-C9-C10 97°", "relative_energy_kcal_per_mol": 0.21}
{"conformer": "4", "shape": "C1-C2-O4-C5 177°; C2-O4-C5-C6 83°; C6-C7-C8-C9 70°; C7-C8-C9-C10 -100°", "relative_energy_kcal_per_mol": 1.37}

CC(=O)O[C@H]1C[C@@H](Cc2ccccc2)OC1=O:

{"conformer": "1", "shape": "C1-C2-O4-C5 179°; C2-O4-C5-C6 83°; C6-C7-C8-C9 51°; C7-C8-C9-C10 76°", "relative_energy_kcal_per_mol": 0.00}
{"conformer": "2", "shape": "C1-C2-O4-C5 178°; C2-O4-C5-C6 77°; C6-C7-C8-C9 52°; C7-C8-C9-C10 -103°", "relative_energy_kcal_per_mol": 0.09}
{"conformer": "3", "shape": "C1-C2-O4-C5 178°; C2-O4-C5-C6 83°; C6-C7-C8-C9 -65°; C7-C8-C9-C10 -77°", "relative_energy_kcal_per_mol": 0.20}
{"conformer": "4", "shape": "C1-C2-O4-C5 173°; C2-O4-C5-C6 150°; C6-C7-C8-C9 -63°; C7-C8-C9-C10 -78°", "relative_energy_kcal_per_mol": 0.20}
{"conformer": "5", "shape": "C1-C2-O4-C5 -176°; C2-O4-C5-C6 -68°; C6-C7-C8-C9 -65°; C7-C8-C9-C10 -77°", "relative_energy_kcal_per_mol": 0.41}